**Geometry (computed, isolated molecules, Å, at the energy minimum)**

38
C14H20N2O2
H 2.4501 1.1380 3.8503
C 2.5037 2.9251 0.8978
H 1.1472 -2.7642 -0.7098
H -1.3879 -1.1679 -4.0881
O -0.6176 0.4247 -2.3036
C -5.0057 -1.5552 -1.4510
N -3.0218 -1.3671 -2.8527
H 2.9643 2.7960 3.5491
H -5.8454 -2.0684 -1.9157
H 0.3446 1.4056 -0.2889
H 1.8498 3.0754 0.0398
H 3.8316 1.4629 2.7921
C 2.3095 -0.5872 1.6123
C -1.7243 -1.8245 -3.2931
C 0.6303 -0.6683 -0.5958
O -3.3599 -3.2743 -1.6990
H 3.4660 2.5674 0.5307
H -5.0506 -1.7389 -0.3813
C -0.2861 -0.6272 -1.7749
C 2.1055 -1.7860 0.9326
H 0.1057 1.7771 3.1109
C 0.5543 2.4653 2.3941
C 2.8437 1.8144 3.0910
H -0.7402 -2.6164 -1.6237
C 0.8484 0.5247 0.0841
H 2.9678 -0.5834 2.4680
H -1.8243 -2.8400 -3.6613
C -3.7299 -2.1478 -1.9887
H -0.1488 2.6071 1.5745
N -0.7283 -1.8278 -2.2477
H 2.6107 -2.6818 1.2652
C 1.2703 -1.8342 -0.1726
H 2.6571 3.8913 1.3806
H -3.1852 -0.3755 -2.8582
H -5.0922 -0.4891 -1.6472
H 0.6974 3.4284 2.8864
C 1.6890 0.5916 1.1977
C 1.9010 1.9301 1.8960
SMILES: CC(=O)NCNC(=O)c1cccc(C(C)(C)C)c1

35
C13H18N2O2
C 1.9110 -3.4467 1.5153
C -0.5828 -2.8618 -0.2871
H 0.3063 4.1821 -0.1138
H 1.0972 -4.1538 1.6816
C -0.5799 4.6529 2.2636
H 0.3791 5.0831 1.9858
H -2.3284 3.9004 -1.3521
O -2.5176 3.7734 1.1698
H -2.2179 1.7267 -0.5539
H 2.8470 -3.9469 1.7639
H -0.7372 3.7085 -2.1261
C -0.4591 -0.1492 -0.8687
H -0.6450 -3.9183 -0.0609
C -1.3299 3.4903 -1.2447
C -1.3580 4.1434 1.0794
H -2.6932 -2.6795 -0.6142
N -1.4513 2.0576 -1.1142
H -2.5929 -0.2792 -1.1533
H -1.1805 5.3997 2.7758
H -0.4176 3.8256 2.9520
C -0.3136 1.3065 -1.1683
O 0.7649 1.8045 -1.4577
C -1.6875 -0.8057 -0.8860
C -1.7433 -2.1641 -0.5945
H 1.7742 -2.6103 2.1996
C 0.7018 -0.8626 -0.5714
C 1.9240 -2.9740 0.0625
C 2.1499 -4.1492 -0.8861
H 2.7534 -2.2740 -0.0608
H 1.3586 -4.8920 -0.7793
H 2.1645 -3.8198 -1.9241
H 1.6437 -0.3303 -0.5812
N -0.6967 4.1226 -0.1109
H 3.0978 -4.6399 -0.6659
C 0.6589 -2.2200 -0.2743
SMILES: CC(=O)NCNC(=O)c1cccc(C(C)C)c1

30
C11H13N3O3
O 3.2977 0.4861 2.1690
C 0.8018 -0.1836 -1.5981
H -0.8066 0.1222 -4.5744
H 1.8448 -1.0391 0.5740
C -1.5621 -0.5741 -1.3587
O -3.1905 -0.5182 -4.5916
N -4.1696 -0.3754 -2.5616
H 0.5016 0.4909 3.5764
C 1.2397 -1.2160 2.5729
H 1.5370 2.4369 4.1400
C -0.2897 -0.5074 -0.7947
H 3.3029 2.4610 3.9582
H -4.0896 -0.0512 -1.6171
C -0.1880 -0.7705 0.6741
H 1.7941 -0.0854 -1.1784
N 1.3382 0.0811 3.2011
H -5.0659 -0.3133 -3.0092
O -1.1621 -0.6772 1.4081
C -1.7451 -0.3439 -2.7173
H 1.4691 0.3076 -3.5754
H 2.1656 -1.7554 2.7439
H -2.3812 -0.8344 -0.7032
C -3.0850 -0.4145 -3.3841
N 1.0281 -1.1448 1.1480
C -0.6444 -0.0406 -3.5190
C 2.3605 2.2792 3.4480
C 0.6207 0.0506 -2.9579
H 0.4071 -1.7465 3.0219
C 2.3874 0.8862 2.8774
H 2.2832 2.9895 2.6275
SMILES: CC(=O)NCNC(=O)c1cccc(C(N)=O)c1

29
C11H14N2O2
H 3.0031 -1.4609 -0.7299
H 2.1762 -0.5992 -2.7142
C -1.1510 0.1487 -0.5021
H 1.0250 1.4677 -0.9827
C -3.1417 -0.3913 0.7743
O 3.4844 1.5204 0.0845
N 3.1323 -0.4783 -0.8955
H -4.4530 1.2638 1.1537
C -1.9523 -0.7768 0.1636
O 0.3005 -1.5443 -1.3344
C -2.7393 1.8772 0.0232
C 0.1093 -0.3549 -1.1258
H 4.3425 -1.4838 1.1024
H 3.7462 -0.1944 2.1685
C -3.5253 0.9481 0.6942
C -1.5494 1.4827 -0.5760
H -3.0587 2.9076 -0.0414
C 3.6030 0.3059 0.1139
H -5.0374 -1.1292 1.4691
H 5.2923 -0.0060 1.3534
H -3.6984 -1.4249 2.5713
H -0.9624 2.2064 -1.1238
H 2.8637 0.9937 -2.3163
C -3.9818 -1.3901 1.5187
H -1.6283 -1.8087 0.1873
H -3.8545 -2.3896 1.1081
C 4.2875 -0.4080 1.2496
N 1.0385 0.5851 -1.4648
C 2.3288 0.1330 -1.9290
SMILES: CC(=O)NCNC(=O)c1cccc(C)c1

26
C10H11ClN2O2
O -1.9407 -2.3315 -1.2984
C -0.6546 3.5477 0.4508
C 0.4405 1.4323 0.7355
H -0.7194 -4.1805 -2.7971
N -0.7511 -0.6794 0.9677
H -1.6913 1.7531 0.9551
C -0.0871 -3.4153 -2.3542
C 0.4472 -0.0344 1.0300
C -0.7301 2.1895 0.7254
C -0.8212 -2.8050 -1.1899
C 1.6672 2.0430 0.4830
H -0.1978 -2.3688 2.0155
Cl -2.1061 4.4901 0.4474
C 1.7231 3.4021 0.2079
C -0.7588 -2.1168 1.1223
H 2.6737 3.8757 0.0095
H 0.8232 -2.9651 0.0227
H 0.0763 -2.6441 -3.1038
H -1.4837 -0.2896 0.3991
N -0.1712 -2.8208 0.0078
H 0.8667 -3.8533 -2.0708
O 1.4765 -0.6217 1.3284
H -1.7913 -2.4334 1.2243
H 0.5896 5.2245 -0.0196
H 2.5599 1.4362 0.5130
C 0.5605 4.1654 0.1883
SMILES: CC(=O)NCNC(=O)c1cccc(Cl)c1

29
C11H11F3N2O2
F -2.2061 3.3835 -1.8003
C -1.3667 -0.4902 -1.6681
H 3.2341 -2.2085 0.4516
C -3.1093 1.2112 -1.6952
H 0.4002 -2.0911 -2.7719
C 2.1525 0.4186 4.2258
N 1.9047 -0.6877 2.0873
C 1.4770 -1.0196 0.7902
H 1.4372 0.5662 5.0290
O 0.4198 0.9447 2.6707
C 1.9173 -2.2476 -1.2411
H 2.7286 -1.1660 2.4054
C -0.0908 -0.9507 -1.0360
H -3.8060 1.5086 -0.9134
H -1.3966 1.1719 -0.4608
H -3.5722 0.4656 -2.3364
C 1.3916 0.2622 2.9316
O -1.8819 -1.0934 -2.5915
C -2.8133 2.4355 -2.5307
H -0.3556 0.0595 0.8634
H 2.7714 1.3117 4.1568
F -3.9456 2.9606 -3.0070
C 2.2975 -1.8594 0.0351
C 0.2750 -0.5633 0.2523
H 2.7884 -0.4339 4.4547
C 0.7202 -1.7990 -1.7831
N -1.9141 0.6448 -1.1408
H 2.5620 -2.8983 -1.8142
F -2.0191 2.1640 -3.5634
SMILES: CC(=O)Nc1cccc(C(=O)NCC(F)(F)F)c1